Reaction energies, calculated (isolated molecules, 298.15 K, ±1 kcal/mol)

reaction: type, heat of reaction (kcal/mol)
COC(=O)c1cc2ccc(C(F)(F)F)cc2o1 + C ⇌ COC=O + Cc1cc2ccc(C(F)(F)F)cc2o1: exchange of groups with methane, 3.8
COC(=O)c1cc2ccc(C(F)(F)F)cc2o1 + O[N+](=O)[O-] ⇌ COC(=O)c1oc2cc(C(F)(F)F)ccc2c1[N+](=O)[O-] + O: nitration of the aromatic ring with nitric acid, -19.9
COC(=O)c1cc2ccc(C(F)(F)F)cc2o1 + O[N+](=O)[O-] ⇌ COC(=O)c1cc2c([N+](=O)[O-])cc(C(F)(F)F)cc2o1 + O: nitration of the aromatic ring with nitric acid, -27.7
COC(=O)c1cc2ccc(C(F)(F)F)cc2o1 + ClCl ⇌ O=C(OCCl)c1cc2ccc(C(F)(F)F)cc2o1 + Cl: chlorination of a saturated carbon, -27.5
COC(=O)c1cc2ccc(C(F)(F)F)cc2o1 + C ⇌ COC(=O)c1cc2ccc(C)cc2o1 + FC(F)F: exchange of groups with methane, 4.8
COC(=O)c1cc2ccc(C(F)(F)F)cc2o1 + ClCl ⇌ COC(=O)c1cc2c(Cl)cc(C(F)(F)F)cc2o1 + Cl: chlorination of the aromatic ring, -28.4
COC(=O)c1cc2ccc(C(F)(F)F)cc2o1 + ClCl ⇌ COC(=O)c1oc2cc(C(F)(F)F)ccc2c1Cl + Cl: chlorination of the aromatic ring, -24.5
COC(=O)c1cc2ccc(C(F)(F)F)cc2o1 + O ⇌ CO + O=C(O)c1cc2ccc(C(F)(F)F)cc2o1: hydrolysis of the C(=O)-O bond, 5.4